**Geometry and vibrations, calculated (gas phase, Å, at the energy minimum)**

Cc1ccc(/C=C(\C(N)=O)C2CC2)cc1, C13H15NO

30
Cc1ccc(/C=C(\C(N)=O)C2CC2)cc1
C -1.641 0.849 1.369
H -3.768 -0.804 0.989
C 0.315 1.281 -0.968
C -2.703 -2.209 2.304
H -0.624 1.795 -0.816
C 3.811 2.107 -2.218
H 1.323 3.044 -1.637
O -2.590 1.610 1.308
H 0.293 0.564 1.980
H -0.844 -1.866 -0.637
H -1.964 -3.285 0.513
H -3.544 -2.266 2.977
C -0.741 -0.873 -0.213
C -2.836 -2.805 0.928
H -0.444 2.037 2.489
H 1.701 -1.797 -0.787
C 1.617 -0.732 -0.965
N -0.540 1.104 2.127
C 1.416 1.984 -1.439
H 3.650 -0.541 -1.609
H 3.777 3.152 -1.914
C 2.635 1.347 -1.675
C -2.822 -1.318 1.092
H 4.749 1.678 -1.871
H 3.818 2.080 -3.308
C 2.717 -0.023 -1.430
C 0.403 -0.090 -0.708
C -1.660 -0.488 0.684
H -1.731 -2.268 2.771
H -3.775 -3.266 0.664

Harmonic vibrations (cm^-1): 19, 36, 48, 56, 56, 99, 152, 157, 189, 240, 298, 335, 370, 389, 396, 413, 422, 497, 516, 574, 590, 645, 649, 712, 737, 771, 796, 804, 824, 846, 858, 860, 884, 923, 951, 971, 993, 1009, 1040, 1050, 1064, 1067, 1083, 1108, 1132, 1139, 1156, 1202, 1206, 1228, 1241, 1250, 1299, 1326, 1346, 1388, 1418, 1434, 1440, 1472, 1496, 1500, 1516, 1553, 1612, 1624, 1662, 1690, 1753, 3039, 3106, 3128, 3146, 3151, 3154, 3167, 3170, 3172, 3183, 3190, 3234, 3246, 3585, 3720
Zero-point energy: 658 kJ/mol
Entropy at 298.15 K (vibrations below 60 cm^-1 counted as 60): 515.7 J/(mol K)
Rotational constants (GHz): 1.302, 0.322, 0.280

NC(=O)[C@H]1N[C@H]2CCC[C@]23CC[C@H]3O1, C10H16N2O2

30
NC(=O)[C@H]1N[C@H]2CCC[C@]23CC[C@H]3O1
C -0.782 0.254 1.241
H 1.899 1.054 0.677
N 1.189 -0.792 -0.191
C -0.891 2.265 0.751
O 1.792 -3.445 0.345
C 0.321 0.896 -2.327
O -0.813 -1.143 1.054
C -0.836 0.753 -1.307
H -2.375 1.445 2.307
N -0.415 -3.702 0.822
C 0.563 -1.489 0.912
H -1.245 -0.254 -1.340
C 1.247 0.679 -0.123
H 2.085 -1.224 -0.380
H 0.121 1.681 -3.055
H 0.448 -0.033 -2.876
C 0.708 -2.981 0.651
H -1.265 3.041 0.090
H -1.286 -3.227 0.970
H -0.291 2.707 1.545
H 1.048 -1.277 1.881
C -1.938 1.248 1.332
H -0.390 -4.683 0.616
C 1.585 1.206 -1.505
H 1.754 2.283 -1.437
H 2.485 0.754 -1.924
H -0.141 0.451 2.113
C -0.215 1.037 0.079
H -2.716 1.045 0.599
H -1.646 1.449 -1.520

Harmonic vibrations (cm^-1): 46, 82, 102, 168, 214, 219, 239, 285, 313, 334, 358, 399, 469, 475, 507, 544, 594, 610, 641, 666, 690, 723, 755, 788, 818, 851, 875, 888, 913, 917, 957, 968, 995, 1020, 1032, 1048, 1066, 1110, 1114, 1129, 1154, 1165, 1180, 1184, 1202, 1229, 1246, 1260, 1267, 1283, 1294, 1309, 1328, 1335, 1341, 1354, 1368, 1384, 1420, 1454, 1483, 1485, 1494, 1498, 1512, 1518, 1614, 1771, 2907, 2957, 2987, 3044, 3060, 3070, 3074, 3084, 3091, 3109, 3128, 3136, 3150, 3549, 3601, 3743
Zero-point energy: 686 kJ/mol
Entropy at 298.15 K (vibrations below 60 cm^-1 counted as 60): 447.7 J/(mol K)
Rotational constants (GHz): 1.146, 0.583, 0.456

NC(=O)[C@H]1N[C@H]2CCC[C@]23CC[C@@H]3O1, C10H16N2O2

30
NC(=O)[C@H]1N[C@H]2CCC[C@]23CC[C@@H]3O1
C -0.066 -0.463 1.009
H -0.067 -2.082 2.488
C 0.735 -0.697 -0.284
C -0.470 -1.867 1.500
H -1.661 2.898 -1.898
O -0.264 1.481 -1.138
C 0.170 -1.997 -0.823
H 2.649 -0.787 0.923
C -0.856 1.608 0.134
C -2.099 2.482 0.041
H 2.935 1.361 -1.087
C 2.153 0.929 -0.467
H 1.999 1.559 0.407
O -2.846 2.576 0.998
C 0.042 -2.854 0.435
H -1.557 -1.909 1.570
H -0.149 2.123 0.808
H 0.543 0.068 1.756
C 2.264 -0.563 -0.070
N -1.242 0.317 0.642
H 0.804 -2.441 -1.591
H -0.616 -3.712 0.309
N -2.259 3.131 -1.127
H -1.874 0.456 1.423
H 2.818 -1.139 -0.809
H -3.091 3.674 -1.263
H -0.816 -1.808 -1.253
H 1.025 -3.232 0.719
C 0.819 0.572 -1.152
H 0.976 0.318 -2.200

Harmonic vibrations (cm^-1): 48, 72, 138, 157, 172, 181, 246, 282, 302, 348, 368, 389, 462, 495, 504, 552, 569, 601, 632, 661, 704, 735, 755, 799, 834, 839, 896, 908, 926, 940, 945, 976, 987, 1001, 1029, 1052, 1087, 1109, 1121, 1128, 1154, 1169, 1171, 1199, 1216, 1227, 1252, 1261, 1267, 1276, 1304, 1314, 1326, 1340, 1346, 1348, 1370, 1396, 1402, 1422, 1478, 1485, 1487, 1492, 1506, 1512, 1612, 1772, 2918, 2951, 3043, 3045, 3058, 3061, 3078, 3082, 3096, 3103, 3115, 3116, 3140, 3525, 3600, 3742
Zero-point energy: 686 kJ/mol
Entropy at 298.15 K (vibrations below 60 cm^-1 counted as 60): 450.0 J/(mol K)
Rotational constants (GHz): 1.239, 0.534, 0.435

NC(=O)[C@H]1N[C@@H]2CCC[C@]23CC[C@@H]3O1, C10H16N2O2

30
NC(=O)[C@H]1N[C@@H]2CCC[C@]23CC[C@@H]3O1
C -0.865 -0.995 -0.719
H -1.958 1.271 0.706
H -2.172 -2.270 0.463
C 1.317 -0.333 -1.601
H 0.836 -1.985 1.062
H -0.466 -0.295 -3.424
C 0.941 0.863 -2.504
C -1.138 -2.246 0.122
C -0.540 1.302 2.378
H 2.537 0.753 -0.448
H -0.487 -1.775 2.241
H 1.443 0.361 2.388
H -0.824 2.350 2.450
C 0.694 0.713 0.416
O 1.554 1.912 -2.442
H -0.638 0.876 3.375
C -1.449 0.557 1.357
C -0.448 -0.265 0.560
N 1.791 0.083 -0.294
H -1.657 -0.568 -1.340
C -0.192 -1.659 1.200
C 0.913 1.150 1.854
O 0.288 -1.295 -1.530
N -0.062 0.622 -3.377
H -2.210 -0.053 1.842
H 0.309 1.580 -0.147
H -0.271 1.311 -4.076
H 1.491 2.068 1.942
H 2.137 -0.839 -2.112
H -0.874 -3.194 -0.341

Harmonic vibrations (cm^-1): 61, 86, 108, 132, 167, 224, 265, 285, 321, 339, 360, 381, 447, 478, 513, 534, 566, 605, 626, 672, 695, 735, 741, 781, 831, 877, 898, 904, 910, 929, 944, 963, 987, 1007, 1012, 1048, 1050, 1094, 1111, 1123, 1158, 1178, 1190, 1202, 1206, 1231, 1240, 1256, 1271, 1275, 1300, 1314, 1325, 1330, 1341, 1344, 1367, 1386, 1396, 1425, 1473, 1481, 1493, 1494, 1505, 1521, 1604, 1765, 2931, 3037, 3043, 3056, 3066, 3071, 3072, 3076, 3093, 3105, 3122, 3134, 3147, 3514, 3598, 3741
Zero-point energy: 686 kJ/mol
Entropy at 298.15 K (vibrations below 60 cm^-1 counted as 60): 449.3 J/(mol K)
Rotational constants (GHz): 1.099, 0.647, 0.512